# Heats of reaction, computed (isolated molecules, 298.15 K, from a machine-learned potential, ±0.7 kcal/mol)

{"reaction": "CC(=O)CNC(=S)NCN + hydrogen cyanide, C#N -> CC(O)(C#N)CNC(=S)NCN", "type": "addition of hydrogen cyanide to the carbonyl group", "heat_of_reaction_kcal_per_mol": -10.5}
{"reaction": "CC(=O)CNC(=S)NCN + chlorine, ClCl -> CC(=O)C(Cl)NC(=S)NCN + hydrogen chloride, Cl", "type": "chlorination of a saturated carbon", "heat_of_reaction_kcal_per_mol": -27.1}
{"reaction": "CC(=O)CNC(=S)NCN + methane, C -> acetaldehyde, CC=O + CCNC(=S)NCN", "type": "exchange of groups with methane", "heat_of_reaction_kcal_per_mol": 10.5}
{"reaction": "CC(=O)CNC(=S)NCN + methylamine, CN -> CN=C(C)CNC(=S)NCN + water, O", "type": "imine formation with methylamine", "heat_of_reaction_kcal_per_mol": -0.9}
{"reaction": "CC(=O)NC(=S)NOC(F)(F)F + chlorine, ClCl -> O=C(CCl)NC(=S)NOC(F)(F)F + hydrogen chloride, Cl", "type": "chlorination of a saturated carbon", "heat_of_reaction_kcal_per_mol": -24.7}
{"reaction": "CC(=O)NC(=S)NOC(F)(F)F + methane, C -> ethane, CC + O=CNC(=S)NOC(F)(F)F", "type": "exchange of groups with methane", "heat_of_reaction_kcal_per_mol": 10.2}
{"reaction": "CC(=O)NC(=S)NOC(F)(F)F + water, O -> acetic acid, CC(=O)O + NC(=S)NOC(F)(F)F", "type": "hydrolysis of the C(=O)-N bond", "heat_of_reaction_kcal_per_mol": -3.8}
{"reaction": "CC(=O)NC(=S)Nc1ccc(C(F)(F)F)cc1 + chlorine, ClCl -> CC(=O)NC(=S)Nc1ccc(C(F)(F)F)c(Cl)c1 + hydrogen chloride, Cl", "type": "chlorination of the aromatic ring", "heat_of_reaction_kcal_per_mol": -25.9}
{"reaction": "CC(=O)NC(=S)Nc1ccc(C(F)(F)F)cc1 + chlorine, ClCl -> CC(=O)NC(=S)Nc1ccc(C(F)(F)F)cc1Cl + hydrogen chloride, Cl", "type": "chlorination of the aromatic ring", "heat_of_reaction_kcal_per_mol": -27.8}
{"reaction": "CC(=O)NC(=S)Nc1ccc(C(F)(F)F)cc1 + nitric acid, O[N+](=O)[O-] -> CC(=O)NC(=S)Nc1ccc(C(F)(F)F)c([N+](=O)[O-])c1 + water, O", "type": "nitration of the aromatic ring with nitric acid", "heat_of_reaction_kcal_per_mol": -21.6}
{"reaction": "CC(=O)NC(=S)Nc1ccc(C(F)(F)F)cc1 + chlorine, ClCl -> O=C(CCl)NC(=S)Nc1ccc(C(F)(F)F)cc1 + hydrogen chloride, Cl", "type": "chlorination of a saturated carbon", "heat_of_reaction_kcal_per_mol": -24.8}
{"reaction": "CC(=O)NC(=S)Nc1cccs1 + nitric acid, O[N+](=O)[O-] -> CC(=O)NC(=S)Nc1ccc([N+](=O)[O-])s1 + water, O", "type": "nitration of the aromatic ring with nitric acid", "heat_of_reaction_kcal_per_mol": -27.8}
{"reaction": "CC(=O)NC(=S)Nc1cccs1 + chlorine, ClCl -> CC(=O)NC(=S)Nc1cc(Cl)cs1 + hydrogen chloride, Cl", "type": "chlorination of the aromatic ring", "heat_of_reaction_kcal_per_mol": -27.8}
{"reaction": "CC(=O)NC(=S)Nc1cccs1 + water, O -> acetic acid, CC(=O)O + NC(=S)Nc1cccs1", "type": "hydrolysis of the C(=O)-N bond", "heat_of_reaction_kcal_per_mol": 2.2}
{"reaction": "CC(=O)NC(=S)Nc1cccs1 + chlorine, ClCl -> CC(=O)NC(=S)Nc1sccc1Cl + hydrogen chloride, Cl", "type": "chlorination of the aromatic ring", "heat_of_reaction_kcal_per_mol": -28.5}
{"reaction": "CC(=O)NNC(=S)N[Si](C)(C)C + methane, C -> ethane, CC + C[Si](C)(C)NC(=S)NNC=O", "type": "exchange of groups with methane", "heat_of_reaction_kcal_per_mol": 10.1}
{"reaction": "CC(=O)NNC(=S)N[Si](C)(C)C + chlorine, ClCl -> C[Si](C)(C)NC(=S)NNC(=O)CCl + hydrogen chloride, Cl", "type": "chlorination of a saturated carbon", "heat_of_reaction_kcal_per_mol": -24.0}
{"reaction": "CC(=O)NNC(=S)N[Si](C)(C)C + water, O -> acetic acid, CC(=O)O + C[Si](C)(C)NC(=S)NN", "type": "hydrolysis of the C(=O)-N bond", "heat_of_reaction_kcal_per_mol": 1.4}
{"reaction": "CC(=O)NNC(=S)N[Si](C)(C)C + chlorine, ClCl -> CC(=O)NNC(=S)N[Si](C)(C)CCl + hydrogen chloride, Cl", "type": "chlorination of a saturated carbon", "heat_of_reaction_kcal_per_mol": -26.4}
{"reaction": "CC(=O)NNC(N)=S + methane, C -> ethane, CC + NC(=S)NNC=O", "type": "exchange of groups with methane", "heat_of_reaction_kcal_per_mol": 10.0}
{"reaction": "CC(=O)NNC(N)=S + chlorine, ClCl -> NC(=S)NNC(=O)CCl + hydrogen chloride, Cl", "type": "chlorination of a saturated carbon", "heat_of_reaction_kcal_per_mol": -24.9}
{"reaction": "CC(=O)NNC(N)=S + water, O -> acetic acid, CC(=O)O + NNC(N)=S", "type": "hydrolysis of the C(=O)-N bond", "heat_of_reaction_kcal_per_mol": 0.9}